Computed vibrations (gas phase, harmonic)

NNc1ccc(/C=N/O)cn1, C6H8N4O:

Frequencies (harmonic, cm-1): 57, 121, 129, 148, 178, 230, 236, 340, 380, 399, 433, 447, 483, 533, 550, 647, 694, 771, 837, 857, 885, 939, 971, 987, 1000, 1003, 1036, 1154, 1191, 1252, 1289, 1302, 1323, 1349, 1375, 1411, 1450, 1498, 1547, 1613, 1660, 1681, 1713, 3120, 3162, 3188, 3212, 3464, 3544, 3626, 3846
Zero-point energy: 390.3 kJ/mol
Entropy at 298.15 K (vibrations below 60 cm^-1 counted as 60): 416.2 J/(mol K)
Rotational constants (GHz): 4.683, 0.473, 0.431

NNc1ccc(/C=N\O)cn1, C6H8N4O:

Frequencies (harmonic, cm-1): 39, 101, 146, 170, 187, 232, 273, 327, 410, 415, 431, 493, 516, 580, 599, 649, 749, 774, 835, 844, 878, 912, 939, 963, 999, 1001, 1036, 1167, 1192, 1234, 1302, 1325, 1350, 1360, 1373, 1392, 1421, 1500, 1538, 1609, 1653, 1696, 1712, 3157, 3164, 3188, 3262, 3466, 3545, 3627, 3844
Zero-point energy: 392.2 kJ/mol
Entropy at 298.15 K (vibrations below 60 cm^-1 counted as 60): 411.8 J/(mol K)
Rotational constants (GHz): 3.847, 0.544, 0.478

NNc1ccc(CO)cc1F, C7H9FN2O:

Frequencies (harmonic, cm-1): 27, 84, 140, 168, 220, 254, 279, 323, 344, 363, 396, 458, 499, 548, 591, 630, 665, 728, 758, 826, 837, 887, 943, 950, 963, 991, 1072, 1122, 1170, 1184, 1210, 1250, 1304, 1316, 1329, 1349, 1372, 1421, 1468, 1508, 1516, 1559, 1639, 1676, 1693, 3023, 3091, 3190, 3194, 3206, 3453, 3565, 3612, 3832
Zero-point energy: 419.9 kJ/mol
Entropy at 298.15 K (vibrations below 60 cm^-1 counted as 60): 418.3 J/(mol K)
Rotational constants (GHz): 2.202, 0.646, 0.513

NNc1ccc(Cl)c(NC(=O)c2ccccc2)c1, C13H12ClN3O:

Frequencies (harmonic, cm-1): 22, 37, 59, 70, 86, 135, 150, 172, 200, 237, 263, 302, 315, 349, 375, 409, 414, 442, 456, 488, 508, 581, 596, 609, 626, 634, 682, 701, 711, 718, 719, 780, 808, 814, 862, 895, 903, 938, 948, 951, 996, 1013, 1017, 1023, 1048, 1068, 1104, 1131, 1160, 1171, 1176, 1204, 1242, 1274, 1291, 1319, 1325, 1332, 1352, 1357, 1462, 1481, 1498, 1517, 1533, 1575, 1630, 1645, 1651, 1655, 1696, 1738, 3173, 3186, 3187, 3198, 3208, 3212, 3215, 3266, 3450, 3561, 3606, 3617
Zero-point energy: 613.2 kJ/mol
Entropy at 298.15 K (vibrations below 60 cm^-1 counted as 60): 532.8 J/(mol K)
Rotational constants (GHz): 0.640, 0.212, 0.161

NNc1ccc(Cl)cc1/C(=C\c1c(N)nnnc1F)C(F)(F)F, C12H9ClF4N6:

Frequencies (harmonic, cm-1): 24, 30, 34, 57, 73, 93, 95, 107, 127, 168, 198, 206, 224, 228, 243, 255, 277, 327, 333, 363, 374, 386, 391, 450, 462, 494, 505, 528, 550, 552, 564, 581, 584, 617, 630, 661, 688, 696, 705, 730, 751, 771, 805, 818, 851, 863, 906, 911, 928, 974, 986, 990, 1020, 1071, 1106, 1126, 1138, 1154, 1160, 1187, 1216, 1234, 1276, 1288, 1297, 1310, 1318, 1343, 1384, 1392, 1444, 1472, 1499, 1532, 1585, 1616, 1623, 1648, 1675, 1687, 1705, 3185, 3203, 3209, 3235, 3472, 3501, 3556, 3591, 3678
Zero-point energy: 570.0 kJ/mol
Entropy at 298.15 K (vibrations below 60 cm^-1 counted as 60): 615.3 J/(mol K)
Rotational constants (GHz): 0.247, 0.209, 0.173

NNc1ccc(F)cc1, C6H7FN2:

Frequencies (harmonic, cm-1): 91, 154, 228, 320, 381, 397, 428, 434, 508, 542, 643, 646, 716, 792, 813, 840, 863, 936, 943, 959, 1027, 1114, 1169, 1177, 1261, 1297, 1317, 1326, 1339, 1435, 1521, 1553, 1652, 1668, 1693, 3180, 3204, 3216, 3219, 3449, 3566, 3595
Zero-point energy: 332.6 kJ/mol
Entropy at 298.15 K (vibrations below 60 cm^-1 counted as 60): 360.8 J/(mol K)
Rotational constants (GHz): 4.859, 0.959, 0.808